Calculated positions (Å) and forces (kJ/mol/Å, ±0.9), a distorted molecule. Atoms in the order of the SMILES, hydrogens last

CS(=O)(=O)[C@](O)(C#N)CCC(=O)O

Energy above the relaxed shape: 26.8 kJ/mol

Positions:
C1 1.590 -2.284 -1.676
S2 0.607 -0.843 -1.916
O3 1.491 0.256 -2.216
O4 -0.563 -1.129 -2.710
C5 0.011 -0.520 -0.182
O6 1.107 -0.440 0.650
C7 -0.850 -1.651 0.215
N8 -1.500 -2.551 0.562
C9 -0.797 0.765 -0.287
C10 -1.364 1.255 1.116
C11 -0.333 2.016 1.861
O12 0.824 2.085 1.635
O13 -0.908 2.709 2.886
H14 2.000 -2.467 -2.676
H15 2.358 -2.104 -0.999
H16 0.956 -3.140 -1.413
H17 1.314 0.492 0.847
H18 -0.185 1.569 -0.744
H19 -1.648 0.571 -0.967
H20 -1.631 0.388 1.654
H21 -2.211 1.901 0.924
H22 -0.180 3.149 3.320

Forces:
C1 -132.2 -83.7 -187.9
S2 -17.1 27.9 63.9
O3 -42.9 -43.2 -14.8
O4 70.3 8.9 13.6
C5 -11.7 44.5 -55.0
O6 35.8 -21.0 32.4
C7 -16.5 -50.5 32.7
N8 36.0 57.0 -25.2
C9 -88.9 86.0 40.8
C10 109.4 -5.6 -259.1
C11 -235.1 72.5 127.7
O12 213.1 -2.2 -44.6
O13 6.9 -59.0 -68.5
H14 3.5 -2.0 18.1
H15 110.2 40.2 118.0
H16 13.6 37.8 7.8
H17 -19.2 -14.8 -16.1
H18 -19.6 -57.8 26.4
H19 37.3 10.9 34.9
H20 -64.6 -76.2 89.8
H21 -21.7 -6.1 25.9
H22 33.5 36.5 39.2